**Geometry, calculated (isolated molecules, Å, at the energy minimum)**

21
C9H8F3N
C 1.431 0.427 0.708
H -1.627 2.539 -3.500
H -1.790 -1.615 0.114
C 1.394 -0.929 1.021
C -2.070 1.000 -0.635
H 0.213 -2.719 1.047
F 3.733 -1.006 1.264
H -1.677 0.450 -2.739
N -1.809 2.513 -2.498
C 2.589 -1.587 1.640
C 0.305 1.040 0.179
H -2.277 1.938 -0.121
C -0.888 -1.041 0.279
F 2.672 -2.882 1.316
H 0.333 2.092 -0.075
H -2.943 0.352 -0.539
C -1.839 1.311 -2.085
F 2.547 -1.527 2.980
C 0.236 -1.666 0.807
C -0.868 0.315 -0.036
H 2.335 0.994 0.873
SMILES: N=CCc1ccc(C(F)(F)F)cc1

26
C10H10F3NO2
N -2.234 1.167 0.529
H 1.864 -0.550 -2.260
C -0.360 -0.310 0.347
C 0.888 -0.317 -1.837
C -1.831 -0.465 2.245
C -0.836 1.434 -1.424
H -2.149 -0.893 3.182
C -2.554 0.582 1.665
H -4.003 1.745 1.763
F 3.418 -1.807 -0.544
C 0.583 1.172 -1.907
H -0.119 -1.712 1.961
F 2.555 -2.149 1.389
H 0.139 -0.877 -2.404
H 0.704 1.538 -2.925
F 3.998 -0.569 1.125
H -1.555 1.084 -2.172
O -3.652 1.029 2.305
C 2.974 -1.180 0.557
C -1.142 0.734 -0.129
C -0.721 -0.905 1.562
H -1.027 2.498 -1.287
C 0.847 -0.797 -0.400
H 1.296 1.712 -1.281
O 2.027 -0.281 0.298
H 0.888 -1.885 -0.355
SMILES: Oc1ccc2c(n1)CCC[C@H]2OC(F)(F)F